Enthalpies of isomers (computed, isolated molecules, 298.15 K, from a machine-learned potential, ±1.1 kJ/mol)

C8H15NS:

isomer,ΔH relative to the lowest isomer listed (kJ/mol)
C1CC[C@H]2CSC[C@H]2NC1,2.7
C1CC[C@H]2CSC[C@@H]2NC1,0.0

C11H19N4O6PS2:

isomer,ΔH relative to the lowest isomer listed (kJ/mol)
CN1CC[C@H]([P@](CNO)CC(=O)Oc2csnn2)O[C@@H]1S(C)(=O)=O,15.8
CN1CC[C@H]([P@@](CNO)CC(=O)Oc2csnn2)O[C@@H]1S(C)(=O)=O,7.3
CN1CC[C@H]([P@@](CNO)CC(=O)Oc2csnn2)O[C@H]1S(C)(=O)=O,5.6
CN1CC[C@H]([P@](CNO)CC(=O)Oc2csnn2)O[C@H]1S(C)(=O)=O,0.0